A distorted molecule, calculated forces (eV/Å, ±0.009) and positions (Å). Atoms in the order of the SMILES, hydrogens last

**CSc1ccc(C(F)(F)F)cc1**

Energy above the relaxed shape: 2.603 eV

atom Fx Fy Fz x y z
C1 -3.056 0.670 -5.870 -0.257 -0.451 -3.442
S2 -1.410 0.198 1.524 -1.574 -0.692 -2.393
C3 0.566 -0.901 1.278 -0.806 -0.239 -0.888
C4 -1.003 -0.035 -2.777 -1.553 -0.371 0.350
C5 3.969 1.204 0.703 -1.073 -0.176 1.560
C6 -2.860 0.779 2.717 0.345 0.219 1.623
C7 -4.004 -2.074 2.005 0.933 0.606 2.937
F8 1.161 2.016 -0.586 1.012 -0.621 3.652
F9 1.985 -0.854 -1.969 0.024 1.330 3.799
F10 1.048 0.117 1.025 2.026 1.266 2.802
C11 -7.712 -3.291 -4.454 1.094 0.406 0.558
C12 0.965 1.821 1.719 0.545 0.007 -0.764
H13 1.783 0.437 3.374 -0.814 -0.702 -4.619
H14 2.383 -2.027 0.333 0.506 -1.099 -3.310
H15 0.243 0.895 0.396 0.072 0.545 -3.622
H16 -0.878 -0.336 -0.387 -2.594 -0.563 0.290
H17 -0.502 -0.170 0.801 -1.658 -0.197 2.435
H18 7.935 1.953 0.404 2.010 0.571 0.581
H19 -0.613 -0.402 -0.236 1.276 0.178 -1.553